Calculated positions (Å) and forces (eV/Å, ±0.009), one bond to hydrogen stretched or pressed. Atoms in the order of the SMILES, hydrogens last

| molecule | bond | relaxed length (Å) | length (Å) | force on H, away from its neighbour (eV/Å) | energy above the relaxed shape (eV) |
| --- | --- | --- | --- | --- | --- |
| FC(F)(F)O[C@H]1CC[C@@H](C(F)(F)F)CC1 | C9–H21 | 1.095 | 1.313 | -3.813 | 0.513 |
| O=[N+]([O-])OCC1CC1 | C8–H14 | 1.077 | 1.293 | -4.193 | 0.554 |

**FC(F)(F)O[C@H]1CC[C@@H](C(F)(F)F)CC1**

F1: at (-0.557, -3.315, 2.000); force (0.002, -0.004, -0.001)
C2: at (0.245, -2.263, 2.220); force (0.012, 0.007, 0.009)
F3: at (1.442, -2.720, 2.541); force (-0.007, 0.007, 0.002)
F4: at (-0.260, -1.624, 3.286); force (0.002, -0.009, -0.014)
O5: at (0.362, -1.475, 1.152); force (-0.011, 0.000, 0.006)
C6: at (-0.874, -0.858, 0.691); force (0.007, 0.021, 0.011)
C7: at (-0.870, 0.608, 1.090); force (-0.002, -0.021, -0.002)
C8: at (0.243, 1.382, 0.394); force (-0.202, 0.108, -0.083)
C9: at (0.151, 1.210, -1.121); force (-2.756, 1.161, -0.971)
C10: at (1.233, 1.993, -1.822); force (-0.228, 0.179, -0.127)
F11: at (2.461, 1.578, -1.481); force (-0.040, -0.038, 0.026)
F12: at (1.139, 1.886, -3.154); force (0.032, -0.014, -0.004)
F13: at (1.167, 3.299, -1.530); force (0.029, -0.007, 0.010)
C14: at (0.207, -0.267, -1.505); force (-0.241, 0.114, -0.068)
C15: at (-0.915, -1.035, -0.814); force (0.008, -0.049, -0.023)
H16: at (-1.710, -1.379, 1.155); force (-0.005, -0.004, 0.000)
H17: at (-1.842, 1.025, 0.814); force (0.012, 0.013, -0.009)
H18: at (-0.776, 0.693, 2.170); force (0.005, -0.006, 0.021)
H19: at (1.212, 1.014, 0.736); force (0.013, -0.024, -0.044)
H20: at (0.182, 2.436, 0.659); force (0.011, -0.019, -0.003)
H21: at (-0.979, 1.726, -1.547); force (3.302, -1.470, 1.214)
H22: at (1.171, -0.679, -1.202); force (0.026, 0.030, 0.026)
H23: at (0.124, -0.382, -2.585); force (0.009, 0.003, 0.017)
H24: at (-0.857, -2.096, -1.055); force (0.005, 0.013, 0.014)
H25: at (-1.885, -0.671, -1.165); force (0.018, 0.012, -0.004)

**O=[N+]([O-])OCC1CC1**

O1: at (2.254, -0.783, -2.705); force (0.009, -0.011, -0.012)
N2: at (1.927, -0.179, -1.724); force (-0.003, -0.003, -0.016)
O3: at (2.589, 0.141, -0.766); force (0.015, 0.003, 0.016)
O4: at (0.580, 0.193, -1.739); force (-0.029, 0.009, 0.027)
C5: at (0.151, 0.855, -0.525); force (-0.030, 0.031, -0.001)
C6: at (-0.045, -0.086, 0.617); force (0.071, -0.005, 0.133)
C7: at (-1.257, -0.972, 0.614); force (-0.012, -0.057, 0.126)
C8: at (-1.186, 0.192, 1.558); force (0.634, -0.798, 3.659)
H9: at (0.849, 1.653, -0.291); force (0.011, 0.006, 0.001)
H10: at (-0.801, 1.286, -0.835); force (0.016, -0.005, -0.002)
H11: at (0.858, -0.483, 1.055); force (-0.011, -0.001, -0.022)
H12: at (-1.924, -0.894, -0.231); force (-0.030, 0.011, -0.001)
H13: at (-1.154, -1.965, 1.021); force (0.009, 0.005, -0.019)
H14: at (-0.996, -0.045, 2.815); force (-0.643, 0.804, -4.065)
H15: at (-1.810, 1.048, 1.347); force (-0.006, 0.010, 0.178)